# Enthalpies of isomers (calculated, gas phase, 298.15 K, from a machine-learned potential, ±0.2 kcal/mol)

## C12H15ClO

isomer: enthalpy above the lowest of these (kcal/mol)
COC[C@H]1CC[C@@H]1c1ccc(Cl)cc1: 0.0
COC[C@H]1CC[C@H]1c1ccc(Cl)cc1: 1.1

## C8H19N3O

CO[C@H]1C[C@H](N(C)C)N(CN)C1: 0.0
CO[C@H]1C[C@@H](N(C)C)N(CN)C1: 0.2